Calculated positions (Å), relaxed positions (Å), forces (eV/Å, ±0.009) and work on the way back, half of force times distance (eV), a distorted molecule. Atoms in the order of the SMILES, hydrogens last

**Br[C@H]1C=C(c2ccncc2)C1**

19
positions, relaxed positions, forces, work
Br 1.734 1.552 3.734 1.699 1.549 3.728 -0.128 -0.028 0.008 0.002
C 1.494 1.731 1.797 1.530 1.707 1.793 2.694 -0.354 0.204 0.052
C 1.763 0.440 1.017 1.750 0.441 1.027 -2.672 1.322 -0.060 0.018
C 0.462 0.427 0.513 0.504 0.440 0.510 3.391 0.730 1.542 0.074
C -0.183 -0.407 -0.435 -0.218 -0.404 -0.428 -2.585 0.036 -0.342 0.044
C -1.526 -0.107 -0.785 -1.538 -0.118 -0.768 0.297 0.051 0.262 0.000
C -2.200 -0.910 -1.653 -2.199 -0.949 -1.665 0.982 -2.836 -1.586 0.065
N -1.648 -2.059 -2.270 -1.645 -2.023 -2.230 0.161 2.241 1.265 0.066
C -0.359 -2.282 -1.933 -0.377 -2.292 -1.897 -2.436 1.206 0.739 0.029
C 0.333 -1.559 -0.988 0.370 -1.526 -1.016 1.280 0.776 -0.038 0.037
C 0.105 1.696 1.305 0.072 1.691 1.254 -1.834 0.015 -2.354 0.090
H 2.132 2.613 1.564 2.133 2.568 1.520 -0.648 -0.686 -0.050 0.016
H 2.609 -0.180 0.921 2.613 -0.200 0.936 0.842 -0.533 -0.095 0.006
H -2.085 0.711 -0.358 -2.044 0.737 -0.342 0.278 0.270 0.153 0.010
H -3.216 -0.755 -1.937 -3.225 -0.742 -1.942 -0.509 0.291 0.015 0.004
H 0.050 -3.116 -2.365 0.058 -3.166 -2.363 1.114 -1.862 -1.015 0.050
H 1.364 -1.766 -0.767 1.392 -1.799 -0.791 0.237 -0.472 0.011 0.011
H -0.661 1.521 2.011 -0.674 1.533 2.031 -0.661 -0.031 1.007 0.014
H -0.207 2.535 0.659 -0.203 2.550 0.641 0.197 -0.137 0.334 -0.004

Sum of the work: 0.586 eV. Energy above the relaxed shape: 0.590 eV